# Enthalpies of isomers, computed (gas phase, 298.15 K, machine-learned potential, ±1.1 kJ/mol)

## C13H16ClN5O3S

isomer                                              enthalpy above the lowest of these (kJ/mol)
C#CCS(=O)(=O)c1nnnc(C(=O)[C@@H]2CCCN[C@H]2NC)c1Cl   0.0
C#CCS(=O)(=O)c1nnnc(C(=O)[C@@H]2CCCN[C@@H]2NC)c1Cl  1.6

## C5H11NO2Si

isomer                  enthalpy above the lowest of these (kJ/mol)
C/N=C(\[SiH3])COC(C)=O  0.0
C/N=C(/[SiH3])COC(C)=O  1.6